## Conformers, calculated (gas phase, atoms numbered as in the SMILES, hydrogens last, from a machine-learned potential, ±0.1 kcal/mol)

### CS(=O)(=O)/C=C/[C@H](O)C#N

conformer: shape | relative energy (kcal/mol)
1: C1-S2-C5-C6 -113°; C5-C6-C7-O8 -2°; C6-C7-O8-H17 179° | 0.00
2: C1-S2-C5-C6 116°; C5-C6-C7-O8 133°; C6-C7-O8-H17 172° | 0.42
3: C1-S2-C5-C6 116°; C5-C6-C7-O8 1°; C6-C7-O8-H17 -176° | 0.61
4: C1-S2-C5-C6 -113°; C5-C6-C7-O8 5°; C6-C7-O8-H17 74° | 1.28
5: C1-S2-C5-C6 112°; C5-C6-C7-O8 -119°; C6-C7-O8-H17 -65° | 1.59

### CC(C)(C)CSSCS

1: C1-C2-C5-S6 59°; C2-C5-S6-S7 172°; C5-S6-S7-C8 -98°; S6-S7-C8-S9 58°; S7-C8-S9-H23 -69° | 0.00
2: C1-C2-C5-S6 -62°; C2-C5-S6-S7 -93°; C5-S6-S7-C8 -86°; S6-S7-C8-S9 -64°; S7-C8-S9-H23 61° | 0.09
3: C1-C2-C5-S6 -179°; C2-C5-S6-S7 -180°; C5-S6-S7-C8 86°; S6-S7-C8-S9 177°; S7-C8-S9-H23 -64° | 0.60
4: C1-C2-C5-S6 -61°; C2-C5-S6-S7 -179°; C5-S6-S7-C8 -86°; S6-S7-C8-S9 177°; S7-C8-S9-H23 -66° | 0.68
5: C1-C2-C5-S6 60°; C2-C5-S6-S7 91°; C5-S6-S7-C8 93°; S6-S7-C8-S9 -78°; S7-C8-S9-H23 173° | 1.08

### CCOc1cnc2c(c1C)C[C@H](C)CC2

1: C1-C2-O3-C4 180°; C2-O3-C4-C5 1° | 0.00
2: C1-C2-O3-C4 -180°; C2-O3-C4-C5 1° | 0.96
3: C1-C2-O3-C4 -78°; C2-O3-C4-C5 -4° | 1.23